**Computed isomers of C14H22FN3O2Si (isolated molecules, 298.15 K, ±1.3 kJ/mol)**

isomer                                                          enthalpy above the lowest of these (kJ/mol)
C[Si](C)(C)[C@@]1(F)C[C@@H]2[C@@H](NCC[C@H]2C(=O)c2cnc[nH]2)O1  0
C[Si](C)(C)[C@@]1(F)C[C@@H]2[C@@H](C(=O)c3cnc[nH]3)CCN[C@H]2O1  27
C[Si](C)(C)[C@@]1(F)C[C@@H]2[C@H](NCC[C@H]2C(=O)c2cnc[nH]2)O1   30
C[Si](C)(C)[C@@]1(F)C[C@@H]2[C@H](NCC[C@@H]2C(=O)c2cnc[nH]2)O1  38